Distorted molecules, calculated positions (Å), relaxed positions (Å), forces (eV/Å, ±0.009) and work on the way back, half of force times distance (eV). Atoms in the order of the SMILES, hydrogens last

# CC(C)(C)c1cccc(/C=C/CC(=O)O)c1

atom x y z x0 y0 z0 Fx Fy Fz work
C1 -0.190 1.384 -3.484 -0.190 1.384 -3.484 -0.003 0.006 0.032 0.000
C2 0.085 1.717 -2.013 0.085 1.717 -2.013 0.007 0.008 -0.004 0.000
C3 -0.235 3.195 -1.760 -0.235 3.195 -1.760 -0.012 0.002 0.017 0.000
C4 1.571 1.499 -1.740 1.571 1.499 -1.740 0.007 0.022 -0.046 0.000
C5 -0.801 0.848 -1.127 -0.801 0.848 -1.127 -0.089 0.000 0.028 0.000
C6 -2.196 0.941 -1.243 -2.196 0.941 -1.243 0.012 -0.007 0.002 0.000
C7 -3.029 0.161 -0.458 -3.029 0.161 -0.458 -0.097 0.005 -0.012 0.000
C8 -2.490 -0.732 0.462 -2.490 -0.732 0.462 -0.023 0.206 -0.187 0.000
C9 -1.110 -0.844 0.605 -1.110 -0.844 0.605 -0.660 -1.234 1.143 0.000
C10 -0.662 -1.864 1.653 -0.573 -1.791 1.592 8.111 5.579 -4.426 0.700
C11 0.711 -1.956 1.922 0.711 -1.956 1.922 -3.100 -0.714 0.300 0.000
C12 1.170 -2.966 2.921 1.170 -2.966 2.921 0.242 -0.007 0.033 0.000
C13 2.109 -2.388 3.946 2.109 -2.388 3.946 0.002 -0.070 0.025 0.000
O14 2.597 -1.290 3.922 2.597 -1.290 3.922 0.010 0.025 -0.022 0.000
O15 2.374 -3.281 4.923 2.374 -3.281 4.923 0.022 0.017 0.039 0.000
C16 -0.282 -0.047 -0.199 -0.282 -0.047 -0.199 0.173 -0.293 0.299 0.000
H17 0.431 2.005 -4.131 0.431 2.005 -4.131 0.008 0.008 -0.010 0.000
H18 0.037 0.338 -3.690 0.037 0.338 -3.690 0.006 -0.019 -0.007 0.000
H19 -1.233 1.560 -3.745 -1.233 1.560 -3.745 -0.002 0.003 -0.002 0.000
H20 -0.037 3.459 -0.721 -0.037 3.459 -0.721 -0.005 -0.005 -0.008 0.000
H21 0.385 3.827 -2.399 0.385 3.827 -2.399 0.003 -0.004 -0.004 0.000
H22 -1.279 3.422 -1.973 -1.279 3.422 -1.973 0.010 -0.003 -0.002 0.000
H23 1.831 1.754 -0.713 1.831 1.754 -0.713 0.008 -0.002 0.025 0.000
H24 1.869 0.468 -1.928 1.869 0.468 -1.928 0.001 -0.016 -0.004 0.000
H25 2.156 2.140 -2.401 2.156 2.140 -2.401 -0.013 -0.009 0.014 0.000
H26 -2.634 1.627 -1.955 -2.634 1.627 -1.955 0.000 0.003 -0.007 0.000
H27 -4.102 0.245 -0.564 -4.102 0.245 -0.564 0.010 0.010 -0.008 0.000
H28 -3.142 -1.341 1.076 -3.142 -1.341 1.076 -0.021 0.006 -0.017 0.000
H29 -1.316 -2.404 2.093 -1.316 -2.404 2.093 -4.319 -3.580 2.937 0.000
H30 1.485 -1.351 1.469 1.485 -1.351 1.469 -0.345 0.080 -0.116 0.000
H31 1.718 -3.779 2.434 1.718 -3.779 2.434 0.024 -0.027 0.018 0.000
H32 0.332 -3.434 3.439 0.332 -3.434 3.439 0.021 0.006 -0.002 0.000
H33 2.994 -2.848 5.523 2.994 -2.848 5.523 -0.013 -0.010 -0.005 0.000
H34 0.787 -0.139 -0.090 0.787 -0.139 -0.090 0.023 0.013 -0.022 0.000

Sum of the work: 0.700 eV. Energy above the relaxed shape: 0.650 eV

# F/C=C\C=C\C1CCC1

atom x y z x0 y0 z0 Fx Fy Fz work
F1 -0.605 2.064 3.942 -0.729 1.928 3.983 -2.477 0.495 -0.452 0.111
C2 0.600 1.620 3.730 0.551 1.607 3.727 1.167 -1.392 -1.387 -0.017
C3 0.936 0.905 2.521 0.911 1.036 2.579 -0.552 4.618 8.867 0.567
C4 0.054 0.768 1.586 0.004 0.696 1.499 -6.923 -2.648 -9.677 0.689
C5 0.306 0.213 0.257 0.413 0.117 0.361 6.553 0.515 7.198 0.700
C6 -0.446 -0.278 -0.741 -0.468 -0.264 -0.768 3.205 -2.817 -5.896 0.025
C7 -0.567 -1.679 -1.302 -0.397 -1.721 -1.299 5.065 -1.830 -0.747 0.468
C8 -0.676 -1.176 -2.982 -0.574 -1.168 -2.728 3.880 2.815 9.339 1.395
C9 -0.179 0.269 -2.139 -0.089 0.199 -2.200 3.414 -1.395 -5.105 0.358
H10 1.079 1.906 4.679 1.213 1.864 4.538 1.241 -0.848 -1.053 0.175
H11 1.911 0.769 2.598 1.963 0.815 2.462 4.253 -1.404 -0.920 0.141
H12 -1.120 0.969 1.632 -1.045 0.925 1.639 2.757 -0.024 0.810 0.107
H13 1.389 -0.176 0.108 1.472 -0.106 0.240 -1.149 1.003 0.526 0.022
H14 -1.276 0.049 -0.682 -1.503 0.003 -0.551 -11.523 3.754 1.741 1.336
H15 0.612 -2.080 -1.075 0.605 -2.127 -1.155 -2.966 0.482 -1.041 0.041
H16 -1.202 -2.430 -0.829 -1.127 -2.432 -0.917 -0.263 0.313 -0.254 0.001
H17 -0.106 -1.686 -3.618 -0.007 -1.635 -3.529 2.163 -1.638 -2.519 -0.047
H18 -1.627 -1.117 -3.055 -1.626 -1.131 -3.010 -6.233 0.298 -1.556 -0.040
H19 -0.647 1.147 -2.735 -0.561 1.103 -2.578 0.809 -0.966 1.979 0.211
H20 1.008 0.219 -2.300 0.993 0.293 -2.293 -2.419 0.670 0.148 0.043

Sum of the work: 6.285 eV. Energy above the relaxed shape: 6.407 eV

# CS(=O)(=O)/C=C\C=N\C=O

atom x y z x0 y0 z0 Fx Fy Fz work
C1 0.809 1.031 -2.365 0.784 1.035 -2.356 -2.915 -0.040 0.937 0.041
S2 0.403 -0.614 -1.817 0.352 -0.586 -1.808 -2.613 0.741 -1.572 0.070
O3 0.031 -1.398 -2.967 0.017 -1.374 -2.955 0.542 0.272 0.465 0.002
O4 1.374 -1.031 -0.899 1.364 -1.028 -0.896 1.695 -0.786 1.137 -0.008
C5 -1.127 -0.345 -0.961 -1.161 -0.315 -0.940 -1.042 0.113 1.537 0.036
C6 -1.319 -0.270 0.405 -1.323 -0.229 0.387 -0.675 0.339 -2.522 0.031
C7 -0.316 -0.298 1.409 -0.286 -0.275 1.418 2.910 -0.385 0.058 0.039
N8 -0.632 -0.204 2.634 -0.653 -0.173 2.639 -0.529 0.254 0.761 0.011
C9 0.370 -0.124 3.614 0.366 -0.131 3.608 0.424 0.544 -0.589 -0.001
O10 1.255 0.706 3.623 1.246 0.687 3.625 -0.528 -0.462 0.021 0.007
H11 -0.034 1.412 -2.976 -0.014 1.426 -2.980 0.612 -0.343 0.195 0.003
H12 1.666 0.894 -2.910 1.695 0.916 -2.937 2.160 0.040 -1.369 0.050
H13 0.916 1.666 -1.498 0.962 1.667 -1.490 0.326 0.058 0.170 0.008
H14 -2.022 -0.270 -1.607 -2.010 -0.247 -1.607 0.804 -0.038 0.281 0.004
H15 -2.325 -0.061 0.769 -2.326 -0.094 0.771 0.139 -0.254 -0.139 0.004
H16 0.773 -0.414 1.111 0.752 -0.391 1.127 -1.365 0.164 0.246 0.018
H17 0.221 -0.858 4.397 0.235 -0.888 4.393 0.055 -0.217 0.387 0.003

Sum of the work: 0.319 eV. Energy above the relaxed shape: 0.314 eV

# CS(=O)(=O)C1C=CCC=C1

atom x y z x0 y0 z0 Fx Fy Fz work
C1 -1.765 1.105 0.212 -1.895 1.094 0.284 -5.647 -2.449 3.658 0.512
S2 -0.523 2.002 -0.384 -0.523 1.938 -0.441 -1.881 -4.958 -13.263 0.537
O3 -0.931 2.341 -1.889 -0.860 2.260 -1.798 1.608 -1.022 5.750 0.360
O4 -0.106 2.931 0.466 -0.109 2.976 0.460 2.503 7.106 6.103 0.138
C5 0.769 0.778 -0.468 0.791 0.703 -0.486 0.331 -2.077 -1.990 0.099
C6 1.117 0.298 0.879 1.163 0.289 0.903 0.833 1.989 1.346 0.026
C7 1.031 -0.909 1.372 1.049 -0.968 1.331 -1.446 -2.140 -1.853 0.088
C8 0.501 -2.037 0.534 0.560 -2.096 0.477 5.040 -1.362 -3.147 0.279
C9 0.338 -1.731 -0.949 0.299 -1.687 -0.938 -0.690 2.991 0.845 0.084
C10 0.405 -0.440 -1.388 0.407 -0.434 -1.379 -0.190 -0.470 0.455 0.000
H11 -1.589 0.795 1.335 -1.627 0.774 1.287 0.078 0.461 -2.231 0.047
H12 -2.689 1.778 0.323 -2.697 1.827 0.316 1.418 -0.484 -0.337 -0.016
H13 -2.219 0.203 -0.347 -2.169 0.253 -0.346 1.546 1.501 0.482 0.076
H14 1.631 1.302 -0.925 1.590 1.299 -0.939 -0.443 0.044 0.220 0.007
H15 1.483 1.044 1.581 1.524 1.067 1.561 0.062 0.209 -0.268 0.006
H16 1.304 -1.179 2.344 1.336 -1.206 2.347 0.446 0.074 1.349 0.008
H17 -0.312 -2.556 0.835 -0.352 -2.517 0.913 -2.738 -1.259 1.538 0.090
H18 1.320 -2.922 0.415 1.285 -2.914 0.497 -1.392 1.733 1.001 0.072
H19 -0.039 -2.465 -1.643 0.017 -2.467 -1.634 0.251 -0.323 0.127 0.008
H20 0.131 -0.273 -2.428 0.207 -0.191 -2.413 0.308 0.438 0.217 0.031

Sum of the work: 2.455 eV. Energy above the relaxed shape: 2.504 eV

# COC(=N)COc1ccccc1

atom x y z x0 y0 z0 Fx Fy Fz work
C1 -1.369 -0.552 -4.257 -1.418 -0.618 -4.336 -3.205 -2.981 -5.225 0.383
O2 -1.545 -0.576 -2.926 -1.504 -0.566 -2.911 1.576 0.815 1.398 0.047
C3 -0.373 -0.217 -2.419 -0.366 -0.220 -2.288 0.346 0.692 5.931 0.389
N4 0.737 0.042 -2.973 0.704 0.039 -2.908 -1.739 -0.425 -1.016 -0.004
C5 -0.660 -0.165 -0.787 -0.605 -0.206 -0.802 1.699 -0.214 -0.995 0.059
O6 0.599 0.160 -0.144 0.600 0.151 -0.170 -1.079 0.237 0.919 -0.014
C7 0.573 0.388 1.276 0.591 0.222 1.192 1.959 -2.054 -2.859 0.308
C8 -0.562 0.120 2.051 -0.527 -0.030 1.982 0.244 -0.825 -4.012 0.205
C9 -0.371 0.120 3.351 -0.418 0.074 3.368 2.959 0.667 3.567 -0.055
C10 0.855 0.393 4.026 0.784 0.423 3.965 -2.080 0.185 -0.806 0.101
C11 1.923 0.631 3.140 1.895 0.674 3.161 1.043 0.402 2.476 0.020
C12 1.932 0.509 1.771 1.804 0.575 1.783 -7.171 -0.043 2.354 0.472
H13 -2.430 -0.926 -4.618 -2.406 -0.909 -4.676 2.075 1.181 -0.055 0.037
H14 -0.674 -1.343 -4.607 -0.672 -1.346 -4.643 -0.185 0.427 0.351 -0.007
H15 -1.028 0.365 -4.734 -1.142 0.356 -4.734 -0.352 0.274 0.487 0.019
H16 1.376 0.348 -2.275 1.426 0.273 -2.234 0.586 0.092 0.751 0.027
H17 -1.366 0.615 -0.500 -1.399 0.511 -0.578 -0.294 -0.152 -0.470 0.031
H18 -1.023 -1.174 -0.462 -0.939 -1.197 -0.487 0.256 0.828 -0.349 0.006
H19 -1.450 -0.383 1.614 -1.473 -0.302 1.541 0.568 1.019 0.238 0.026
H20 -1.114 -0.131 3.976 -1.289 -0.120 3.979 -2.890 -0.851 1.915 0.251
H21 0.726 0.486 5.182 0.858 0.501 5.039 1.200 -0.122 -2.430 0.252
H22 2.788 0.986 3.635 2.839 0.948 3.612 1.222 0.013 0.190 0.029
H23 2.622 0.799 1.125 2.655 0.768 1.147 3.264 0.833 -2.360 0.015

Sum of the work: 2.596 eV. Energy above the relaxed shape: 2.621 eV